Calculated electron affinities of radicals (isolated molecules, 298.15 K, ±0.5 kcal/mol):

| radical | anion | electron affinity (kcal/mol) |
| --- | --- | --- |
| CC(=O)C(=O)[CH]C1CC1 | CC(=O)C(=O)[CH-]C1CC1 | 47.4 |
| [CH2]C(=O)C(=O)CC1CC1 | [CH2-]C(=O)C(=O)CC1CC1 | 54.6 |
| CC(=O)C(=O)C[CH]C(=O)O | CC(=O)C(=O)C[CH-]C(=O)O | 55.2 |
| CC(=O)C(=O)[CH]CN | CC(=O)C(=O)[CH-]CN | 55.9 |
| [CH2]C(=O)C(=O)CCN | [CH2-]C(=O)C(=O)CCN | 56.5 |
| [CH2]C(=O)C(=O)CC(F)(F)F | [CH2-]C(=O)C(=O)CC(F)(F)F | 62.8 |
| [CH2]C(=O)C(=O)CCC(=O)O | [CH2-]C(=O)C(=O)CCC(=O)O | 64.3 |
| CC(=O)C(=O)[CH]C(F)(F)F | CC(=O)C(=O)[CH-]C(F)(F)F | 73.0 |
| CC(=O)C(=O)[CH]CC(=O)O | CC(=O)C(=O)[CH-]CC(=O)O | 75.7 |
| CC(=O)C(=O)CCC([O])=O | CC(=O)C(=O)CCC(=O)[O-] | 92.9 |